Calculated tautomers (gas phase, 298.15 K, ±2 kJ/mol):

| tautomer A | tautomer B | ΔH (A to B) (kJ/mol) | ΔG (A to B) (kJ/mol) | B at equilibrium (%) |
| --- | --- | --- | --- | --- |
| NC(=O)Cc1ccc(Cl)cc1 | N=C(O)Cc1ccc(Cl)cc1 | 46 | 48 | <1 |
| NC(O)=Cc1ccc(Cl)cc1 | N=C(O)Cc1ccc(Cl)cc1 | -37 | -37 | >99 |